## Conformers, computed (isolated molecules, atoms numbered as in the SMILES, hydrogens last, ±0.1 kcal/mol)

### COC(=O)C/C=N\CN(C)C

conformer: shape, relative energy (kcal/mol)
1: C1-O2-C3-O4 0°; O2-C3-C5-C6 176°; C3-C5-C6-N7 -178°; C6-N7-C8-N9 -178°; N7-C8-N9-C10 62°, 0.00
2: C1-O2-C3-O4 -3°; O2-C3-C5-C6 -155°; C3-C5-C6-N7 87°; C6-N7-C8-N9 -58°; N7-C8-N9-C10 172°, 0.15
3: C1-O2-C3-O4 3°; O2-C3-C5-C6 30°; C3-C5-C6-N7 85°; C6-N7-C8-N9 -61°; N7-C8-N9-C10 -68°, 0.29
4: C1-O2-C3-O4 1°; O2-C3-C5-C6 80°; C3-C5-C6-N7 94°; C6-N7-C8-N9 -177°; N7-C8-N9-C10 64°, 0.53

### CC(=O)O[C@@H](O)/C=C/C(=O)Oc1ccccc1

1: C1-C2-O4-C5 179°; C2-O4-C5-O6 66°; O4-C5-O6-H22 -72°; O4-C5-C7-C8 -132°; C7-C8-C9-O10 -1°; hydrogen bond O6-H···O3 2.15 Å, 0.00
2: C1-C2-O4-C5 180°; C2-O4-C5-O6 66°; O4-C5-O6-H22 -72°; O4-C5-C7-C8 -128°; C7-C8-C9-O10 -175°; hydrogen bond O6-H···O3 2.16 Å, 0.54
3: C1-C2-O4-C5 178°; C2-O4-C5-O6 67°; O4-C5-O6-H22 -72°; O4-C5-C7-C8 6°; C7-C8-C9-O10 -3°; hydrogen bond O6-H···O3 2.16 Å, 0.55
4: C1-C2-O4-C5 179°; C2-O4-C5-O6 66°; O4-C5-O6-H22 -71°; O4-C5-C7-C8 119°; C7-C8-C9-O10 4°; hydrogen bond O6-H···O3 2.15 Å, 0.92
5: C1-C2-O4-C5 180°; C2-O4-C5-O6 -56°; O4-C5-O6-H22 68°; O4-C5-C7-C8 18°; C7-C8-C9-O10 1°; hydrogen bond O6-H···O3 2.05 Å, 2.68

### CC(=O)O[C@@H](O)/C=C\C(=O)Oc1ccccc1

1: C1-C2-O4-C5 174°; C2-O4-C5-O6 71°; O4-C5-O6-H22 -72°; O4-C5-C7-C8 77°; C7-C8-C9-O10 -1°; hydrogen bond O6-H···O3 2.19 Å, 0.00
2: C1-C2-O4-C5 173°; C2-O4-C5-O6 71°; O4-C5-O6-H22 -72°; O4-C5-C7-C8 77°; C7-C8-C9-O10 -2°; hydrogen bond O6-H···O3 2.18 Å, 0.04
3: C1-C2-O4-C5 173°; C2-O4-C5-O6 71°; O4-C5-O6-H22 -72°; O4-C5-C7-C8 79°; C7-C8-C9-O10 -4°; hydrogen bond O6-H···O3 2.18 Å, 0.06
4: C1-C2-O4-C5 173°; C2-O4-C5-O6 72°; O4-C5-O6-H22 -72°; O4-C5-C7-C8 77°; C7-C8-C9-O10 0°; hydrogen bond O6-H···O3 2.20 Å, 0.10
5: C1-C2-O4-C5 173°; C2-O4-C5-O6 74°; O4-C5-O6-H22 -73°; O4-C5-C7-C8 79°; C7-C8-C9-O10 171°; hydrogen bond O6-H···O3 2.27 Å, 1.21

### C#CCC(=O)NCCC=C

1: C2-C3-C4-O5 176°; C3-C4-N6-C7 175°; C4-N6-C7-C8 -114°; N6-C7-C8-C9 -63°; C7-C8-C9-C10 107°, 0.00
2: C2-C3-C4-O5 -180°; C3-C4-N6-C7 -178°; C4-N6-C7-C8 80°; N6-C7-C8-C9 -176°; C7-C8-C9-C10 -117°, 0.50
3: C2-C3-C4-O5 173°; C3-C4-N6-C7 179°; C4-N6-C7-C8 -82°; N6-C7-C8-C9 -62°; C7-C8-C9-C10 -115°, 0.55
4: C2-C3-C4-O5 -176°; C3-C4-N6-C7 -178°; C4-N6-C7-C8 79°; N6-C7-C8-C9 178°; C7-C8-C9-C10 113°, 0.74

### C#Cc1nnnn1/C=N/OB(O)O

1: N6-N7-C8-N9 -180°; C8-N9-O10-B11 -180°; N9-O10-B11-O12 0°; O10-B11-O12-H16 0°; O10-B11-O13-H17 180°; hydrogen bond O12-H···N9 2.14 Å, 0.00
2: N6-N7-C8-N9 -1°; C8-N9-O10-B11 180°; N9-O10-B11-O12 -180°; O10-B11-O12-H16 180°; O10-B11-O13-H17 0°, 1.08
3: N6-N7-C8-N9 -180°; C8-N9-O10-B11 -179°; N9-O10-B11-O12 180°; O10-B11-O12-H16 0°; O10-B11-O13-H17 -180°, 2.88

### C#Cc1nnnn1/C=N\OB(O)O

1: N6-N7-C8-N9 138°; C8-N9-O10-B11 178°; N9-O10-B11-O12 0°; O10-B11-O12-H16 0°; O10-B11-O13-H17 -179°, 0.00
2: N6-N7-C8-N9 137°; C8-N9-O10-B11 174°; N9-O10-B11-O12 1°; O10-B11-O12-H16 1°; O10-B11-O13-H17 0°, 0.39
3: N6-N7-C8-N9 -8°; C8-N9-O10-B11 -180°; N9-O10-B11-O12 0°; O10-B11-O12-H16 0°; O10-B11-O13-H17 -180°, 1.81
4: N6-N7-C8-N9 -16°; C8-N9-O10-B11 180°; N9-O10-B11-O12 -180°; O10-B11-O12-H16 1°; O10-B11-O13-H17 -180°, 3.15